Electron affinities of radicals (calculated, gas phase, 298.15 K, ±0.5 kcal/mol):

| radical | anion | electron affinity (kcal/mol) |
| --- | --- | --- |
| [NH]C=C=CCCCO | [NH-]C=C=CCCCO | 41.1 |
| NC=C=CCCC[O] | NC=C=CCCC[O-] | 54.4 |